Computed reaction energies (isolated molecules, 298.15 K, ±0.02 eV):

reaction: type | ΔH (eV) | Gibbs energy of reaction (eV)
CS(=O)C(Cl)Cl + ClCl -> CS(=O)C(Cl)(Cl)Cl + Cl: chlorination of a saturated carbon | -0.975 | -0.946
CS(=O)C(Cl)Cl + O -> CS(=O)C(O)Cl + Cl: exchange of chlorine for hydroxyl | -0.223 | -0.183
CS(=O)C(Cl)Cl + ClCl -> O=S(CCl)C(Cl)Cl + Cl: chlorination of a saturated carbon | -0.987 | -0.961